Bond lengths and angles (computed, gas phase, atoms numbered as in the SMILES, hydrogens last):

C[S@](=O)Cc1ccco1:

bond,length (Å)
C1-S2,1.794
S2=O3,1.481
S2-C4,1.834
C4-C5,1.474
C5:C6,1.357
C6:C7,1.432
C7:C8,1.355
C8:O9,1.361
O9:C5,1.367

angle,value (degrees)
C1-S2-O3,106.6
C1-S2-C4,97.1
O3-S2-C4,106.4
S2-C4-C5,112.8
C4-C5-C6,133.0
C4-C5-O9,116.5
C6-C5-O9,110.3
C5-C6-C7,106.2
C6-C7-C8,106.2
C7-C8-O9,110.6
C8-O9-C5,106.7

C=CCOC(=O)Cc1ccc(C#N)cc1:

bond,length (Å)
C1=C2,1.330
C2-C3,1.495
C3-O4,1.433
O4-C5,1.345
C5=O6,1.202
C5-C7,1.511
C7-C8,1.509
C8:C9,1.396
C9:C10,1.386
C10:C11,1.397
C11-C12,1.435
C12#N13,1.158
C11:C14,1.395
C14:C15,1.388
C15:C8,1.393

angle,value (degrees)
C1-C2-C3,125.4
C2-C3-O4,112.1
C3-O4-C5,115.8
O4-C5-O6,124.7
O4-C5-C7,110.6
O6-C5-C7,124.7
C5-C7-C8,108.7
C7-C8-C9,119.8
C7-C8-C15,120.8
C9-C8-C15,119.3
C8-C9-C10,120.6
C9-C10-C11,119.7
C10-C11-C12,119.9
C10-C11-C14,120.2

CCN(C)C(=O)C[N+](=O)[O-]:

bond,length (Å)
C1-C2,1.520
C2-N3,1.460
N3-C4,1.450
N3-C5,1.354
C5=O6,1.220
C5-C7,1.522
C7-N8,1.497
N8=O9,1.220
N8-O10,1.220

angle,value (degrees)
C1-C2-N3,112.1
C2-N3-C4,116.9
C2-N3-C5,117.1
C4-N3-C5,123.8
N3-C5-O6,123.5
N3-C5-C7,117.4
O6-C5-C7,119.0
C5-C7-N8,112.3
C7-N8-O9,117.4
C7-N8-O10,117.0
O9-N8-O10,125.6

C=Cc1ncc(CC)cn1:

bond,length (Å)
C1=C2,1.335
C2-C3,1.469
C3:N4,1.341
N4:C5,1.328
C5:C6,1.393
C6-C7,1.499
C7-C8,1.528
C6:C9,1.389
C9:N10,1.333
N10:C3,1.339

angle,value (degrees)
C1-C2-C3,123.6
C2-C3-N4,118.5
C2-C3-N10,116.1
N4-C3-N10,125.4
C3-N4-C5,116.5
N4-C5-C6,123.4
C5-C6-C7,122.5
C5-C6-C9,114.9
C7-C6-C9,122.6
C6-C7-C8,112.1
C6-C9-N10,123.3
C9-N10-C3,116.5

C[P@]([C@H](Cl)CO)N1[C@H](S)S[C@H]2CC[C@H]21:

bond,length (Å)
C1-P2,1.828
P2-C3,1.853
C3-Cl4,1.804
C3-C5,1.528
C5-O6,1.408
P2-N7,1.705
N7-C8,1.450
C8-S9,1.816
C8-S10,1.827
S10-C11,1.808
C11-C12,1.543
C12-C13,1.545
C13-C14,1.554
C14-N7,1.444
C14-C11,1.548

angle,value (degrees)
C1-P2-C3,100.7
C1-P2-N7,103.9
C3-P2-N7,102.5
P2-C3-Cl4,116.3
P2-C3-C5,112.0
Cl4-C3-C5,107.0
C3-C5-O6,111.2
P2-N7-C8,117.9
P2-N7-C14,125.3
C8-N7-C14,110.6
N7-C8-S9,114.9
N7-C8-S10,106.1
S9-C8-S10,105.8
C8-S10-C11,94.6

C[P@]([C@H](Cl)CO)N1[C@H]2CC[C@H]2S[C@H]1S:

bond,length (Å)
C1-P2,1.832
P2-C3,1.867
C3-Cl4,1.798
C3-C5,1.518
C5-O6,1.409
P2-N7,1.696
N7-C8,1.442
C8-C9,1.550
C9-C10,1.546
C10-C11,1.544
C11-S12,1.808
S12-C13,1.833
C13-S14,1.836
C13-N7,1.440
C11-C8,1.547

angle,value (degrees)
C1-P2-C3,97.3
C1-P2-N7,101.5
C3-P2-N7,103.9
P2-C3-Cl4,107.4
P2-C3-C5,111.9
Cl4-C3-C5,108.6
C3-C5-O6,112.8
P2-N7-C8,119.0
P2-N7-C13,123.6
C8-N7-C13,113.0
N7-C8-C9,120.4
N7-C8-C11,112.2
C9-C8-C11,88.8
C8-C9-C10,88.4